# Geometry, calculated (gas phase, Å, at the energy minimum)

18
C5H8N4O
C 1.0576 -0.2287 0.0535
N 1.9263 -0.4911 -0.9899
O -0.2986 1.7627 2.0343
H 1.5222 -1.2355 -2.9393
H 2.5789 0.4706 1.3372
H 1.2329 -0.3153 2.2061
N -2.5475 -0.2935 -0.4769
H -3.3428 -0.7551 -0.0601
H -1.3777 0.1182 1.1592
C 1.1785 -0.9410 -1.9639
C 1.5005 0.3308 1.3697
N -0.1405 -0.9898 -1.6089
H -2.7516 0.6992 -0.5293
C 0.7887 1.6469 1.5078
C -0.2276 -0.5285 -0.3281
H 1.2647 2.5140 1.0213
N -1.4289 -0.5248 0.3770
H -0.9352 -1.2391 -2.1696
SMILES: NNc1[nH]cnc1CC=O